Conformers of C#CN1CC[C@H](C2CC2)CC1=O (calculated, isolated molecules, atoms numbered as in the SMILES, hydrogens last, machine-learned potential, ±0.004 eV)

| conformer | shape | relative energy (eV) |
| --- | --- | --- |
| 1 | C5-C6-C7-C8 85° | 0.000 |
| 2 | C5-C6-C7-C8 80° | 0.025 |
| 3 | C5-C6-C7-C8 -173° | 0.059 |
| 4 | C5-C6-C7-C8 -74° | 0.068 |
| 5 | C5-C6-C7-C8 82° | 0.116 |